Computed bond dissociation enthalpies of CN(C)c1ccc(C(F)(F)F)cc1 (gas phase, 298.15 K, machine-learned potential, ±2 kJ/mol):

bond: radicals formed | bond dissociation enthalpy (kJ/mol)
C-F: CN(C)c1ccc([C](F)F)cc1 + [F] | 502
C-H: CN(C)c1c[c]c(C(F)(F)F)cc1 + [H] | 475
C-C: CN(C)c1cc[c]cc1 + F[C](F)F | 473
C-H: CN(C)c1[c]cc(C(F)(F)F)cc1 + [H] | 468
C-N: C[N]C + FC(F)(F)c1cc[c]cc1 | 402
C-H: [CH2]N(C)c1ccc(C(F)(F)F)cc1 + [H] | 379
C-N: [CH3] + C[N]c1ccc(C(F)(F)F)cc1 | 300